**Conformers, calculated (gas phase, atoms numbered as in the SMILES, hydrogens last, ±0.4 kJ/mol)**

O/N=C/[C@H](O[C@H]1CCCCc2nc[nH]c2C1)c1ccccc1

conformer	shape	relative energy (kJ/mol)
1	H23-O1-N2-C3 175°; N2-C3-C4-O5 -123°; C3-C4-O5-C6 101°; C4-O5-C6-C7 171°; C3-C4-C17-C18 -63°; hydrogen bond N14-H···O1 2.23 Å	0.0
2	H23-O1-N2-C3 -180°; N2-C3-C4-O5 -126°; C3-C4-O5-C6 138°; C4-O5-C6-C7 66°; C3-C4-C17-C18 102°	5.1
3	H23-O1-N2-C3 -180°; N2-C3-C4-O5 -124°; C3-C4-O5-C6 139°; C4-O5-C6-C7 69°; C3-C4-C17-C18 -89°	7.8
4	H23-O1-N2-C3 -180°; N2-C3-C4-O5 -125°; C3-C4-O5-C6 139°; C4-O5-C6-C7 63°; C3-C4-C17-C18 -76°	8.2

O/N=C/[C@H](O[C@@H]1CCCCc2nc[nH]c2C1)c1ccccc1

conformer	shape	relative energy (kJ/mol)
1	H23-O1-N2-C3 -180°; N2-C3-C4-O5 -121°; C3-C4-O5-C6 87°; C4-O5-C6-C7 -156°; C3-C4-C17-C18 -67°	0.0
2	H23-O1-N2-C3 -179°; N2-C3-C4-O5 -130°; C3-C4-O5-C6 100°; C4-O5-C6-C7 -66°; C3-C4-C17-C18 -56°	8.1
3	H23-O1-N2-C3 -179°; N2-C3-C4-O5 -4°; C3-C4-O5-C6 173°; C4-O5-C6-C7 -58°; C3-C4-C17-C18 -113°	8.4
4	H23-O1-N2-C3 -180°; N2-C3-C4-O5 -128°; C3-C4-O5-C6 97°; C4-O5-C6-C7 -66°; C3-C4-C17-C18 112°	9.0
5	H23-O1-N2-C3 -178°; N2-C3-C4-O5 -7°; C3-C4-O5-C6 86°; C4-O5-C6-C7 -154°; C3-C4-C17-C18 104°	12.6